Isomers, calculated (isolated molecules, 298.15 K)

**C6H6N6O6 (±1.2 kJ/mol)**

isomer: relative enthalpy (kJ/mol)
O=C(O)[C@@H](O)O[C@@H](c1nonc1O)n1cnnn1: 3
O=C(O)[C@@H](O)O[C@H](c1nonc1O)n1cnnn1: 0

**C13H20N2O2 (±1.1 kJ/mol)**

ON[C@@H]1CCC[C@H](OCc2ccccn2)CC1: 1
ON[C@@H]1CCC[C@@H](OCc2ccccn2)CC1: 0

**C7H13Cl (±0.8 kJ/mol)**

C[C@@H]1CCC[C@@H](Cl)C1: 2
C[C@@H]1CCC[C@H](Cl)C1: 0

**C16H25Br2N3O2S (±1.4 kJ/mol)**

CC(=O)N[C@@H]1[C@@H]2[C@H]3C[C@@]3(NN)[C@@H](OC3CCSCC3)[C@@]2(Br)C[C@@H]1Br: 43
CC(=O)N[C@@H]1[C@@H]2[C@@H]3C[C@]3(NN)[C@H](OC3CCSCC3)[C@]2(Br)C[C@H]1Br: 0

**C14H12O3 (±1.1 kJ/mol)**

O=C(/C=C\[C@@H](O)c1ccccc1)c1ccco1: 1
O=C(/C=C/[C@@H](O)c1ccccc1)c1ccco1: 0

**C5H6N8O (±3 kJ/mol)**

ONc1nnn(Cc2nccnn2)n1: 68
NCc1nc(/N=N/c2nnno2)c[nH]1: 0

**C7H9NO2S (±2 kJ/mol)**

C#CC/C=N\OC(=O)CSC: 398
COc1ccc(NC(C)=O)s1: 113
CS(=O)(=O)c1ccc(N)cc1: 77
CC(C)(C(=O)O)c1ccns1: 23
CC(C)c1csc(C(=O)O)n1: 0

**C5H7NO4 (±0.8 kJ/mol)**

O=N[C@@H](CC(=O)O)[C@H]1CO1: 5
O=N[C@@H](CC(=O)O)[C@@H]1CO1: 0